**Computed vibrations (gas phase, harmonic)**

**COC[C@@H]1O[C@H]1c1ccc(OC)cc1, C11H14O3**

Vibrational wavenumbers, cm⁻¹: 37, 48, 58, 90, 110, 128, 184, 187, 233, 263, 289, 313, 356, 407, 423, 430, 503, 517, 555, 586, 641, 735, 764, 805, 829, 844, 871, 917, 954, 961, 976, 1014, 1030, 1078, 1083, 1121, 1130, 1146, 1182, 1183, 1188, 1191, 1213, 1228, 1232, 1268, 1290, 1310, 1334, 1339, 1359, 1405, 1447, 1476, 1480, 1488, 1500, 1502, 1507, 1517, 1518, 1561, 1632, 1667, 2996, 3011, 3022, 3080, 3090, 3091, 3117, 3131, 3143, 3159, 3175, 3190, 3208, 3221
Zero-point energy: 146.2 kcal/mol
Entropy at 298.15 K (vibrations below 60 cm^-1 counted as 60): 490.4 J/(mol K)
Rotational constants (GHz): 2.336, 0.251, 0.238

**COc1ccc([C@@H]2O[C@@H]2B(O)O)cc1, C9H11BO4**

Vibrational wavenumbers, cm⁻¹: 22, 41, 53, 93, 134, 141, 201, 236, 274, 287, 351, 376, 414, 433, 490, 518, 537, 555, 578, 631, 640, 679, 710, 739, 807, 822, 832, 861, 880, 940, 959, 979, 1023, 1030, 1047, 1070, 1083, 1124, 1136, 1183, 1190, 1213, 1214, 1271, 1288, 1298, 1334, 1346, 1414, 1439, 1450, 1478, 1481, 1507, 1518, 1560, 1628, 1668, 3022, 3091, 3116, 3139, 3159, 3177, 3187, 3208, 3222, 3821, 3856
Zero-point energy: 123.2 kcal/mol
Entropy at 298.15 K (vibrations below 60 cm^-1 counted as 60): 476.6 J/(mol K)
Rotational constants (GHz): 1.364, 0.371, 0.356

**COc1ccc([C@@H]2O[C@H]2B(O)O)cc1, C9H11BO4**

Vibrational wavenumbers, cm⁻¹: 38, 52, 68, 90, 118, 165, 178, 223, 252, 282, 353, 393, 414, 428, 467, 518, 547, 555, 586, 644, 661, 679, 732, 767, 808, 824, 844, 864, 880, 898, 949, 984, 1025, 1030, 1061, 1082, 1096, 1126, 1141, 1183, 1192, 1212, 1217, 1263, 1281, 1299, 1332, 1340, 1402, 1437, 1461, 1479, 1490, 1507, 1518, 1559, 1633, 1668, 3022, 3090, 3117, 3140, 3159, 3174, 3190, 3209, 3222, 3794, 3858
Zero-point energy: 123.3 kcal/mol
Entropy at 298.15 K (vibrations below 60 cm^-1 counted as 60): 478.0 J/(mol K)
Rotational constants (GHz): 2.292, 0.257, 0.251

**COc1ccc([C@@H]2O[C@H]2C#N)cc1, C10H9NO2**

Vibrational wavenumbers, cm⁻¹: 44, 58, 95, 110, 177, 185, 230, 258, 285, 359, 417, 429, 456, 498, 540, 561, 601, 644, 732, 770, 822, 836, 850, 882, 919, 951, 982, 992, 1030, 1080, 1095, 1129, 1140, 1183, 1194, 1213, 1228, 1270, 1291, 1327, 1339, 1366, 1442, 1475, 1482, 1508, 1517, 1560, 1632, 1668, 2295, 3024, 3094, 3146, 3163, 3163, 3177, 3189, 3210, 3225
Zero-point energy: 106.6 kcal/mol
Entropy at 298.15 K (vibrations below 60 cm^-1 counted as 60): 446.7 J/(mol K)
Rotational constants (GHz): 2.994, 0.326, 0.310

**COc1ccc([C@@H]2O[C@H]2C(F)F)cc1, C10H10F2O2**

Vibrational wavenumbers, cm⁻¹: 34, 50, 67, 90, 115, 176, 192, 235, 258, 291, 374, 418, 426, 434, 476, 534, 560, 581, 644, 664, 733, 780, 822, 840, 848, 878, 942, 954, 984, 996, 1030, 1082, 1115, 1124, 1133, 1144, 1183, 1185, 1193, 1214, 1240, 1273, 1290, 1324, 1338, 1364, 1392, 1422, 1451, 1480, 1507, 1507, 1517, 1561, 1632, 1669, 3023, 3092, 3097, 3141, 3160, 3165, 3177, 3190, 3209, 3223
Zero-point energy: 116.1 kcal/mol
Entropy at 298.15 K (vibrations below 60 cm^-1 counted as 60): 471.2 J/(mol K)
Rotational constants (GHz): 2.088, 0.264, 0.256